# Geometry, calculated (isolated molecules, Å, at the energy minimum)

## O=C([C@@H]1CC[C@@H](Cl)[C@H]2NN(/C=N/O)C[C@H]2[C@@H]1F)n1ncc(CO)n1, C13H18ClFN6O3

42
O=C([C@@H]1CC[C@@H](Cl)[C@H]2NN(/C=N/O)C[C@H]2[C@@H]1F)n1ncc(CO)n1 C13H18ClFN6O3
N 0.324 -4.280 1.041
H 0.599 -1.557 4.235
H -0.878 -0.882 -0.491
H 0.327 -1.454 -3.235
H 0.892 1.058 -3.414
N -0.390 4.608 0.026
C -0.092 -1.268 -1.141
H -0.187 6.459 -0.086
H 0.431 3.783 1.741
C 0.376 1.268 0.802
H -1.931 0.459 -2.440
O 0.298 -3.606 -1.609
O 0.082 5.819 0.576
H 0.329 -4.995 3.011
H -1.149 -1.520 3.959
C -0.511 -1.163 -2.605
C 0.243 1.866 -1.536
O -0.433 -3.219 4.931
N -0.564 2.354 0.554
H 1.080 1.551 1.580
H -0.514 -2.836 5.805
H 1.661 -0.932 0.075
C -1.052 0.196 -3.026
H -1.292 -1.903 -2.778
H -1.461 2.949 -1.115
N -1.005 2.103 -0.785
C 0.120 -2.733 -0.812
Cl -0.685 2.722 -3.890
C 1.065 0.994 -0.561
N 0.107 -3.045 0.587
F 2.103 -0.690 -1.855
H 0.793 2.802 -1.665
H -1.363 0.121 -4.067
C -0.273 -2.171 3.993
C -0.044 1.329 -2.930
C 0.213 -4.155 2.352
C -0.101 3.641 0.805
N -0.143 -2.124 1.533
C 1.196 -0.498 -0.813
H -0.178 0.392 1.133
C -0.077 -2.809 2.661
H 2.088 1.370 -0.546

Rotational constants (GHz): 0.318, 0.138, 0.104

## O=C([C@@H]1CC[C@H](Cl)[C@@H]2NN(/C=N\O)C[C@@H]2[C@@H]1F)n1ncc(CO)n1, C13H18ClFN6O3

42
O=C([C@@H]1CC[C@H](Cl)[C@@H]2NN(/C=N\O)C[C@@H]2[C@@H]1F)n1ncc(CO)n1 C13H18ClFN6O3
H -2.791 -3.696 -4.234
H -0.342 -1.244 1.178
C 1.037 0.743 0.347
H 1.031 1.996 -1.454
H 0.500 -3.598 -2.396
Cl 1.508 1.442 4.409
H 2.637 1.475 -0.941
H 2.484 1.093 1.869
H -1.407 -5.480 -4.811
C 0.693 0.775 2.951
C 1.658 1.792 -0.588
N 1.798 3.007 0.246
H 3.363 3.998 1.218
C -1.679 0.068 2.269
N 1.318 2.762 1.567
H 1.499 -0.232 0.182
C -0.441 0.547 0.060
N -1.733 -2.098 -0.802
F -1.130 1.756 0.176
H -1.097 1.055 4.069
C -2.209 -1.208 0.210
H -0.534 0.252 -0.985
H -1.889 -0.783 2.918
N -2.560 -2.733 -1.640
C 1.422 1.310 1.726
C 3.003 3.682 0.249
C -0.800 1.071 3.023
C -2.249 -4.305 -3.508
H -0.992 2.082 2.669
O -1.114 -4.921 -4.091
H -2.941 -5.044 -3.098
N 3.706 4.040 -0.759
N -0.428 -2.350 -0.988
C -0.415 -3.197 -2.002
H 0.339 3.022 1.551
H 0.865 -0.300 3.013
C -1.747 -3.434 -2.408
C -1.107 -0.496 0.969
O 3.089 3.649 -1.975
O -3.385 -1.071 0.379
H 3.678 4.040 -2.621
H -2.638 0.534 2.053

Rotational constants (GHz): 0.315, 0.120, 0.097

## O=C([C@@H]1CC[C@H](/N=N/c2ccc[nH]2)C1)[C@@H]1CCc2ccccc21, C19H21N3O

44
O=C([C@@H]1CC[C@H](/N=N/c2ccc[nH]2)C1)[C@@H]1CCc2ccccc21 C19H21N3O
H 2.279 -1.506 1.107
H -3.895 -1.602 -0.406
C -1.916 0.739 -3.029
O -0.263 -2.608 -0.857
C -2.973 -0.074 -5.045
H 3.547 4.116 4.118
C 0.512 0.423 0.444
C -2.967 -2.039 -0.776
H 3.339 3.658 6.798
H 0.391 0.311 -1.725
C 0.581 -0.366 -0.892
H 1.996 -1.987 -1.256
C 2.670 2.123 3.968
H 1.881 0.325 4.688
C 2.604 -0.719 0.423
H 2.256 1.192 7.044
C -2.288 0.925 -4.359
C -2.242 -0.456 -2.402
C 2.009 -0.939 -0.968
N 2.071 0.799 2.298
C 2.499 1.744 6.154
C -3.203 -2.629 -2.177
C 3.162 3.241 4.611
H -0.015 1.372 0.358
H -2.056 -0.094 -0.270
C -2.942 -1.453 -3.082
H -2.615 -2.779 -0.063
H 2.584 -0.386 -1.711
H 3.692 -0.688 0.430
H -3.852 -2.036 -4.942
H 0.012 -0.168 1.216
C 3.051 2.998 6.000
H -4.205 -3.037 -2.299
N 2.271 1.222 4.917
N 2.575 1.908 2.600
C -0.506 -1.423 -0.911
H -3.259 0.084 -6.075
H -2.050 1.854 -4.859
H -2.488 -3.428 -2.379
C -1.945 -0.911 -0.985
C 1.972 0.597 0.861
H -1.397 1.525 -2.497
H 2.430 1.442 0.340
C -3.306 -1.269 -4.409

Rotational constants (GHz): 0.662, 0.093, 0.091

## O=C(C1CCC1)[C@@]12NCOC[C@@H]1CCCC[C@H]2OC(F)(F)F, C15H22F3NO3

44
O=C(C1CCC1)[C@@]12NCOC[C@@H]1CCCC[C@H]2OC(F)(F)F C15H22F3NO3
H 0.808 0.453 2.338
C 0.636 -0.624 2.318
H -4.148 2.127 -1.734
H 0.177 -1.090 -3.452
C -1.982 2.420 -1.792
O 1.829 -0.247 -2.663
H -1.294 3.227 -1.546
N -0.071 -0.965 -1.402
H -3.625 1.218 0.543
C 0.426 -0.419 -2.636
H 2.029 0.944 0.448
C 2.199 0.660 -1.638
H 3.469 -0.068 1.904
C -3.379 2.671 -1.189
H 3.272 0.818 -1.729
C -1.805 1.246 -0.789
F -1.728 -2.716 2.439
O -1.480 -0.918 1.148
H -2.121 0.300 -1.217
F -3.421 -1.794 1.467
H -0.066 -0.851 3.120
H -3.694 3.703 -1.060
H 0.197 -2.073 0.802
H 1.696 -2.475 2.461
H 2.320 -2.009 -0.152
H -0.053 0.553 -2.803
C 1.925 -1.409 2.560
C -0.037 -1.027 1.013
H -1.913 2.184 -2.853
C -2.134 -2.064 1.338
H 3.690 -0.974 -0.413
H 0.240 -1.924 -1.312
H 1.693 1.621 -1.804
C 3.089 -1.058 1.639
H 3.902 -1.762 1.827
C -2.922 1.895 0.064
C 2.757 -1.052 0.148
H 2.237 -1.258 3.594
C -0.457 1.127 -0.136
H -2.481 2.561 0.804
C 1.856 0.124 -0.251
O 0.008 2.051 0.498
C 0.346 -0.200 -0.226
F -1.988 -2.925 0.323

Rotational constants (GHz): 0.310, 0.300, 0.200

## O=C(C1CCC1)[C@@]12NCOC[C@H]1CCCC[C@@H]2OC(F)(F)F, C15H22F3NO3

44
O=C(C1CCC1)[C@@]12NCOC[C@H]1CCCC[C@@H]2OC(F)(F)F C15H22F3NO3
C 1.532 3.006 -0.203
O -0.732 -1.628 1.942
H 3.175 -1.704 1.305
C -0.526 -0.340 -0.087
C 2.289 -1.430 0.731
H 0.506 -3.406 -1.488
C 0.772 -2.441 -1.048
H -0.210 2.913 -2.193
C 0.355 0.745 -0.740
H -1.933 0.940 -1.999
H 2.203 2.660 -0.987
C -1.368 -1.437 3.100
H -0.266 2.175 0.758
H 2.073 3.095 0.737
H -1.387 -2.506 -2.637
F -2.414 -0.604 2.981
O -2.576 -1.009 -1.991
H -1.185 -2.333 -0.214
H -0.464 0.413 1.900
H -1.431 3.438 -1.004
C 1.430 -0.539 1.635
H -0.693 -0.886 -2.833
H 1.815 0.484 1.592
C -0.070 -0.459 1.378
C 1.620 -2.695 0.195
H 1.536 -0.854 2.673
N -1.885 0.226 -0.059
O 1.087 0.500 -1.674
F -0.583 -0.916 4.052
C -2.502 0.252 -1.362
C -1.269 -1.533 -2.163
H -3.522 0.613 -1.264
F -1.820 -2.602 3.526
H 2.646 -0.852 -0.123
H 0.322 4.794 0.165
C 0.686 4.207 -0.676
C 0.246 2.148 -0.200
H 1.025 -3.178 0.973
H -2.459 -0.322 0.571
H 1.121 4.873 -1.416
C -0.544 -1.697 -0.828
H 2.404 -3.402 -0.081
H 1.376 -1.911 -1.785
C -0.381 3.201 -1.157

Rotational constants (GHz): 0.362, 0.230, 0.215

## O=C(C1CCC1)[C@@]12NCOC[C@H]1CCCC[C@H]2OC(F)(F)F, C15H22F3NO3

44
O=C(C1CCC1)[C@@]12NCOC[C@H]1CCCC[C@H]2OC(F)(F)F C15H22F3NO3
F 1.335 -1.817 -2.984
C 2.192 -1.609 -1.971
H 1.456 1.258 0.744
C -1.302 1.276 -0.907
H -1.518 -2.915 2.538
H 0.434 4.221 -1.315
C -2.534 -1.236 -0.777
N -1.133 -1.162 -1.100
F 2.769 -2.759 -1.678
C 1.779 1.197 -0.296
H -2.976 -2.083 -1.292
C -0.500 0.017 -0.502
H 2.420 2.593 -1.799
H -0.545 2.674 0.580
C -2.768 1.066 -0.535
H -1.287 1.263 -2.004
C -0.771 -2.152 2.747
C 1.765 2.590 -0.925
H -1.613 3.355 -0.625
H 2.805 0.835 -0.280
H -1.213 -1.346 3.331
C -0.006 -1.566 1.535
C -0.786 2.654 -0.482
H 0.722 -2.502 4.412
O -3.285 -0.100 -1.158
C 1.263 -1.547 2.431
C -0.463 -0.225 1.026
C 0.944 0.146 -1.024
F 3.130 -0.776 -2.449
H 0.888 0.377 -2.092
H 0.184 2.864 -2.374
O -0.765 0.656 1.804
H -2.890 1.004 0.551
H 0.090 -2.284 0.729
H 1.348 -0.587 2.939
O 1.597 -1.140 -0.876
H -3.364 1.899 -0.905
C 0.390 3.132 -1.335
H -1.008 -1.154 -2.106
H -2.627 -1.382 0.307
H 2.218 3.270 -0.202
H 0.839 -3.607 3.029
H 2.205 -1.803 1.952
C 0.583 -2.595 3.338

Rotational constants (GHz): 0.309, 0.276, 0.216